# Computed bond dissociation enthalpy by substituent (gas phase, 298.15 K, ±0.5 kcal/mol)

substituent	molecule	product	bond dissociation enthalpy (kcal/mol)
aminomethyl	NCCc1cccc(CN)c1	[CH2]N + [CH2]c1cccc(CN)c1	70.9
H	NCCc1ccccc1	[CH2]N + [CH2]c1ccccc1	71.0
methyl	Cc1cccc(CCN)c1	[CH2]c1cccc(C)c1 + [CH2]N	71.0
methoxy	COc1cccc(CCN)c1	[CH2]c1cccc(OC)c1 + [CH2]N	71.0
ethyl	CCc1cccc(CCN)c1	[CH2]c1cccc(CC)c1 + [CH2]N	71.1
hydroxymethyl	NCCc1cccc(CO)c1	[CH2]N + [CH2]c1cccc(CO)c1	71.1
vinyl	C=Cc1cccc(CCN)c1	[CH2]c1cccc(C=C)c1 + [CH2]N	71.1
isopropyl	CC(C)c1cccc(CCN)c1	[CH2]c1cccc(C(C)C)c1 + [CH2]N	71.1
tert-butyl	CC(C)(C)c1cccc(CCN)c1	[CH2]c1cccc(C(C)(C)C)c1 + [CH2]N	71.1
fluoro	NCCc1cccc(F)c1	[CH2]N + [CH2]c1cccc(F)c1	71.1
hydroxy	NCCc1cccc(O)c1	[CH2]N + [CH2]c1cccc(O)c1	71.1
phenyl	NCCc1cccc(-c2ccccc2)c1	[CH2]N + [CH2]c1cccc(-c2ccccc2)c1	71.1
methylthio	CSc1cccc(CCN)c1	[CH2]c1cccc(SC)c1 + [CH2]N	71.2
cyclopropyl	NCCc1cccc(C2CC2)c1	[CH2]N + [CH2]c1cccc(C2CC2)c1	71.2
chloro	NCCc1cccc(Cl)c1	[CH2]N + [CH2]c1cccc(Cl)c1	71.2
amino	NCCc1cccc(N)c1	[CH2]N + [CH2]c1cccc(N)c1	71.2
mercapto	NCCc1cccc(S)c1	[CH2]N + [CH2]c1cccc(S)c1	71.2
bromo	NCCc1cccc(Br)c1	[CH2]N + [CH2]c1cccc(Br)c1	71.2
ethynyl	C#Cc1cccc(CCN)c1	C#Cc1cccc([CH2])c1 + [CH2]N	71.3
trifluoromethyl	NCCc1cccc(C(F)(F)F)c1	[CH2]N + [CH2]c1cccc(C(F)(F)F)c1	71.3
formyl	NCCc1cccc(C=O)c1	[CH2]N + [CH2]c1cccc(C=O)c1	71.3
benzyl	NCCc1cccc(Cc2ccccc2)c1	[CH2]N + [CH2]c1cccc(Cc2ccccc2)c1	71.3
acetyl	CC(=O)c1cccc(CCN)c1	[CH2]c1cccc(C(C)=O)c1 + [CH2]N	71.3
acetamido	CC(=O)Nc1cccc(CCN)c1	[CH2]c1cccc(NC(C)=O)c1 + [CH2]N	71.4
methoxycarbonyl	COC(=O)c1cccc(CCN)c1	[CH2]c1cccc(C(=O)OC)c1 + [CH2]N	71.4
carboxy	NCCc1cccc(C(=O)O)c1	[CH2]N + [CH2]c1cccc(C(=O)O)c1	71.4
dimethylamino	CN(C)c1cccc(CCN)c1	[CH2]c1cccc(N(C)C)c1 + [CH2]N	71.5
carbamoyl	NCCc1cccc(C(N)=O)c1	[CH2]N + [CH2]c1cccc(C(N)=O)c1	71.5
cyano	N#Cc1cccc(CCN)c1	[CH2]c1cccc(C#N)c1 + [CH2]N	71.5
acetoxy	CC(=O)Oc1cccc(CCN)c1	[CH2]c1cccc(OC(C)=O)c1 + [CH2]N	71.6
nitro	NCCc1cccc([N+](=O)[O-])c1	[CH2]N + [CH2]c1cccc([N+](=O)[O-])c1	71.6
methylsulfonyl	CS(=O)(=O)c1cccc(CCN)c1	[CH2]c1cccc(S(C)(=O)=O)c1 + [CH2]N	71.6